**Reaction energies (calculated, isolated molecules, 298.15 K, ±1.5 to 3 kJ/mol)**

reaction                                                                                  type                                             reaction enthalpy (kJ/mol)
NN=CO + [H][H] (hydrogen) -> NNCO                                                         hydrogenation of the C=N bond                    -41.5
NN=COC(F)(F)F + [H][H] (hydrogen) -> NNCOC(F)(F)F                                         hydrogenation of the C=N bond                    -74.8
NN=CS + [H][H] (hydrogen) -> NNCS                                                         hydrogenation of the C=N bond                    -62.3
NN=C[N+](=O)[O-] + 3 [H][H] (hydrogen) -> NC=NN + 2 O (water)                             reduction of the nitro group with hydrogen       -475.5
NN=C[N+](=O)[O-] + [H][H] (hydrogen) -> NNC[N+](=O)[O-]                                   hydrogenation of the C=N bond                    -87.5
NN=Cc1ccc(F)cc1 + O[N+](=O)[O-] (nitric acid) -> NN=Cc1ccc(F)cc1[N+](=O)[O-] + O (water)  nitration of the aromatic ring with nitric acid  -107.7
NN=Cc1ccc(F)cc1 + ClCl (chlorine) -> NN=Cc1ccc(F)c(Cl)c1 + Cl (hydrogen chloride)         chlorination of the aromatic ring                -111.5
NN=Cc1ccccc1 + O[N+](=O)[O-] (nitric acid) -> NN=Cc1ccccc1[N+](=O)[O-] + O (water)        nitration of the aromatic ring with nitric acid  -113.6
NN=Cc1ccccc1 + O[N+](=O)[O-] (nitric acid) -> NN=Cc1ccc([N+](=O)[O-])cc1 + O (water)      nitration of the aromatic ring with nitric acid  -129.2
NN=Cc1ccco1 + ClCl (chlorine) -> NN=Cc1ccc(Cl)o1 + Cl (hydrogen chloride)                 chlorination of the aromatic ring                -110.1
NN=Cc1ccco1 + ClCl (chlorine) -> NN=Cc1occc1Cl + Cl (hydrogen chloride)                   chlorination of the aromatic ring                -108.3
NN=Cc1cccs1 + ClCl (chlorine) -> NN=Cc1ccc(Cl)s1 + Cl (hydrogen chloride)                 chlorination of the aromatic ring                -107.4
NN=Cc1cccs1 + ClCl (chlorine) -> NN=Cc1cc(Cl)cs1 + Cl (hydrogen chloride)                 chlorination of the aromatic ring                -115.9
NN=Cc1ccncc1 + ClCl (chlorine) -> NN=Cc1ccnc(Cl)c1 + Cl (hydrogen chloride)               chlorination of the aromatic ring                -129.5
NN=Cc1ccncc1 + C (methane) -> C=NN + Cc1ccncc1                                            exchange of groups with methane                  35.7
C#CC=NO + C (methane) -> C#CC (propyne) + C=NO                                            exchange of groups with methane                  15.4
C#CC=NO + [H][H] (hydrogen) -> C=CC=NO                                                    hydrogenation of the C#C bond to C=C             -189.9
C#CCC=NO + [H][H] (hydrogen) -> C=CCC=NO                                                  hydrogenation of the C#C bond to C=C             -170.6
C#CCC=NO + C (methane) -> C#CCC (ethylacetylene) + C=NO                                   exchange of groups with methane                  23.4